## Calculated interaction energies (isolated molecules, molecules kept rigid in the shapes that they have in contact, zero with the same shapes far apart, from a machine-learned potential, ±0.4 kJ/mol)

### CC=O (acetaldehyde) and ClC(Cl)Cl (chloroform), C···Cl

distance (Å)  energy (kJ/mol)
3.55          -13
3.75          -20
3.95          -22
4.15          -21
4.35          -19
4.65          -15
4.95          -11
5.45          -7
5.95          -5
6.95          -2
7.95          -1
9.95          0

### N#CCC=C=O and ClC(Cl)Cl (chloroform), C···Cl

distance (Å)  energy (kJ/mol)
3.10          -17
3.30          -22
3.50          -24
3.70          -23
3.90          -21
4.20          -17
4.50          -14
5.00          -9
5.50          -6
6.50          -3
7.50          -1
9.50          0